Acidities (calculated, isolated molecules, 298.15 K, machine-learned potential, ±0.5 kcal/mol):

**C#Cc1ncn[nH]1**

ion formed: atom; deprotonation enthalpy (kcal/mol)
C#Cc1ncn[n-]1: N; 336.6
[C-]#Cc1ncn[nH]1: C; 359.3

**NC(=O)CC=C=CC=O**

NC(=O)[CH-]C=C=CC=O: C; 347.2
[NH-]C(=O)CC=C=CC=O: N; 348.5

**OCC1CCN(S)CC1**

OCC1CCN([S-])CC1: S; 351.0
[O-]CC1CCN(S)CC1: O; 370.8

**CC(C)C(=O)C=CCO**

C[C-](C)C(=O)C=CCO: C; 353.1
CC(C)C(=O)C=CC[O-]: O; 363.9

**CC(=O)C=CC[SiH3]**

[CH2-]C(=O)C=CC[SiH3]: C; 362.4

**NC(=O)c1cc(F)no1**

[NH-]C(=O)c1cc(F)no1: N; 345.2

**CC(Br)C(=O)O**

CC(Br)C(=O)[O-]: O; 335.9
C[C-](Br)C(=O)O: C; 359.8

**O=C(O)CCOC(=O)O**

O=C(O)CCOC(=O)[O-]: O; 321.2
O=C([O-])CCOC(=O)O: O; 338.3
O=C(O)[CH-]COC(=O)O: C; 353.0

**C#CC1CCC(=O)CC1**

C#CC1C[CH-]C(=O)CC1: C; 364.4
[C-]#CC1CCC(=O)CC1: C; 371.1

**c1c[nH]c(C2CC2)n1**

c1c[n-]c(C2CC2)n1: N; 349.2